## Calculated electron affinities of radicals (gas phase, 298.15 K, from a machine-learned potential, ±0.019 eV)

{"radical": "COC[SiH2]C([NH])=O", "anion": "COC[SiH2]C([NH-])=O", "electron_affinity_ev": 2.852}
{"radical": "CO[SiH2][CH]C#N", "anion": "CO[SiH2][CH-]C#N", "electron_affinity_ev": 2.458}
{"radical": "CO[SiH2][CH]C(=O)O", "anion": "CO[SiH2][CH-]C(=O)O", "electron_affinity_ev": 2.576}
{"radical": "CP(C)C[SiH2]C[O]", "anion": "CP(C)C[SiH2]C[O-]", "electron_affinity_ev": 1.967}
{"radical": "C[SiH2]C([O])=O", "anion": "C[SiH2]C(=O)[O-]", "electron_affinity_ev": 2.875}